**Enthalpies of homolysis (computed, gas phase, 298.15 K, machine-learned potential, ±1.9 kJ/mol)**

**O=CC(=O)[SiH3]**

bond: radicals formed; enthalpy of homolysis (kJ/mol)
C-C: formyl radical, [CH]=O + O=[C][SiH3]; 268
C-Si: O=[C]C=O + [SiH3]; 295
C-H: O=[C]C(=O)[SiH3] + hydrogen atom, [H]; 352
Si-H: O=CC(=O)[SiH2] + hydrogen atom, [H]; 372

**O=CC(=O)c1ccco1**

C-C: formyl radical, [CH]=O + O=[C]c1ccco1; 306
C-H: O=[C]C(=O)c1ccco1 + hydrogen atom, [H]; 369
C-C: O=[C]C=O + [c]1ccco1; 440
C-H: O=CC(=O)c1cc[c]o1 + hydrogen atom, [H]; 501
C-H: O=CC(=O)c1[c]cco1 + hydrogen atom, [H]; 503
C-H: O=CC(=O)c1c[c]co1 + hydrogen atom, [H]; 504

**Nc1cc[nH]c(=O)c1**

N-H: [NH]c1cc[nH]c(=O)c1 + hydrogen atom, [H]; 400
N-H: NC1=CC(=O)[N]C=C1 + hydrogen atom, [H]; 409
C-N: amino radical, [NH2] + O=c1c[c]cc[nH]1; 444
C-H: Nc1c[c][nH]c(=O)c1 + hydrogen atom, [H]; 473
C-H: Nc1[c]c(=O)[nH]cc1 + hydrogen atom, [H]; 489
C-H: Nc1[c]c[nH]c(=O)c1 + hydrogen atom, [H]; 490

**O=c1cc(S)cc[nH]1**

S-H: O=c1cc([S])cc[nH]1 + hydrogen atom, [H]; 353
C-S: O=c1c[c]cc[nH]1 + sulfanyl radical, [SH]; 365
N-H: O=C1C=C(S)C=C[N]1 + hydrogen atom, [H]; 408
C-H: O=c1cc(S)c[c][nH]1 + hydrogen atom, [H]; 474
C-H: O=c1[c]c(S)cc[nH]1 + hydrogen atom, [H]; 486
C-H: O=c1cc(S)[c]c[nH]1 + hydrogen atom, [H]; 491